Geometry of NS(=O)(=O)c1ccccc1C(=O)Nc1nnn[nH]1, C8H8N6O3S, computed (isolated molecules, Å, at the energy minimum)

26
NS(=O)(=O)c1ccccc1C(=O)Nc1nnn[nH]1 C8H8N6O3S
N 1.482 -2.117 1.663
S 1.420 -2.046 0.043
O 1.657 -3.366 -0.434
O 2.215 -0.935 -0.361
C -0.251 -1.628 -0.398
C -1.050 -2.606 -0.973
C -2.340 -2.291 -1.393
C -2.821 -0.998 -1.251
C -2.015 -0.013 -0.685
C -0.730 -0.321 -0.249
C 0.076 0.742 0.428
O 0.492 0.638 1.573
N 0.255 1.872 -0.309
C 0.957 2.973 0.133
N 1.143 4.063 -0.569
N 1.876 4.878 0.240
N 2.121 4.319 1.371
N 1.543 3.100 1.326
H 1.201 -1.243 2.095
H 1.031 -2.937 2.040
H -0.643 -3.598 -1.107
H -2.959 -3.055 -1.840
H -3.819 -0.748 -1.578
H -2.393 0.993 -0.565
H -0.031 1.893 -1.275
H 1.582 2.428 2.074

Rotational constants (GHz): 0.712, 0.255, 0.206